Electron affinities of radicals (computed, isolated molecules, 298.15 K, from a machine-learned potential, ±0.5 kcal/mol):

radical: anion | electron affinity (kcal/mol)
- CC(=O)C1CCCC(C[NH])N1: CC(=O)C1CCCC(C[NH-])N1 | 28.2
- CC(=O)C1CCCC(CN)[N]1: CC(=O)C1CCCC(CN)[N-]1 | 34.1
- [CH2]C(=O)C1CCCC(CN)N1: [CH2-]C(=O)C1CCCC(CN)N1 | 47.1
- CN(C)c1cnc(C([NH])=O)cn1: CN(C)c1cnc(C([NH-])=O)cn1 | 67.7